**Bond lengths and angles, calculated (isolated molecules, atoms numbered as in the SMILES, hydrogens last)**

C=C(C)C[C@@H](CC=O)C(N)=O:

bond: length (Å)
C1=C2: 1.335
C2-C3: 1.501
C2-C4: 1.503
C4-C5: 1.533
C5-C6: 1.527
C6-C7: 1.499
C7=O8: 1.211
C5-C9: 1.525
C9-N10: 1.358
C9=O11: 1.217

angle: value (degrees)
C1-C2-C3: 121.7
C1-C2-C4: 121.5
C3-C2-C4: 116.8
C2-C4-C5: 113.0
C4-C5-C6: 111.1
C4-C5-C9: 109.5
C6-C5-C9: 109.6
C5-C6-C7: 115.2
C6-C7-O8: 124.9
C5-C9-N10: 114.9
C5-C9-O11: 122.1
N10-C9-O11: 123.0

FC(F)[C@@H]1CC[C@@H](Cc2cnnnc2)OC1:

bond: length (Å)
F1-C2: 1.359
C2-F3: 1.360
C2-C4: 1.505
C4-C5: 1.526
C5-C6: 1.524
C6-C7: 1.519
C7-C8: 1.522
C8-C9: 1.497
C9:C10: 1.387
C10:N11: 1.334
N11:N12: 1.325
N12:N13: 1.320
N13:C14: 1.336
C7-O15: 1.419
O15-C16: 1.415
C16-C4: 1.524
C14:C9: 1.382

angle: value (degrees)
F1-C2-F3: 107.0
F1-C2-C4: 110.3
F3-C2-C4: 110.3
C2-C4-C5: 110.9
C2-C4-C16: 110.3
C5-C4-C16: 109.8
C4-C5-C6: 110.2
C5-C6-C7: 110.4
C6-C7-C8: 112.4
C6-C7-O15: 110.5
C8-C7-O15: 106.5
C7-C8-C9: 112.5
C8-C9-C10: 123.4
C8-C9-C14: 122.9